Relaxed molecules: calculated positions (Å); atoms in no particular order

atom x y z
C1 -1.08 0.01 -1.59
H2 -0.60 -2.44 0.80
H3 1.52 1.30 -0.16
H4 1.77 3.27 3.53
H5 0.43 -0.33 1.52
C6 1.05 -1.15 -0.97
H7 1.62 -0.34 -1.40
C8 1.07 2.22 1.65
H9 -1.24 -0.69 -2.42
H10 0.00 2.18 -0.15
H11 1.63 -1.60 -0.17
H12 -1.16 -2.64 -0.87
H13 -2.05 0.37 -1.26
H14 -0.51 0.85 -1.99
C15 0.64 1.53 0.44
C16 1.45 2.77 2.65
H17 -2.12 -1.69 0.27
H18 0.91 -1.91 -1.75
C19 -0.11 0.23 0.74
C20 -0.33 -0.70 -0.47
C21 -1.10 -1.94 -0.04
Br22 -1.80 0.71 1.62

Bonds of each atom but hydrogen, with their lengths:
C1: H9 1.10, H13 1.09, H14 1.09, C20 1.52
C6: H7 1.08, H11 1.09, H18 1.10, C20 1.54
C8: C15 1.46, C16 1.20
C15: H3 1.09, C8 1.46, H10 1.09, C19 1.53
C16: H4 1.06, C8 1.20
C19: H5 1.10, C15 1.53, C20 1.54, Br22 1.96
C20: C1 1.52, C6 1.54, C19 1.54, C21 1.52
C21: H2 1.10, H12 1.09, H17 1.09, C20 1.52
Br22: C19 1.96

Triple bond: C8#C16

SMILES: C#CC[C@@H](Br)C(C)(C)C

Atoms in the order of the SMILES: C16, C8, C15, C19, Br22, C20, C21, C6, C1

---

atom x y z
H1 -0.49 1.74 3.10
C2 0.40 2.96 0.07
H3 0.58 1.78 -1.72
C4 0.09 2.95 1.43
C5 -0.26 1.76 2.04
H6 -1.01 -2.50 -2.16
H7 0.14 3.87 2.01
H8 0.68 3.89 -0.42
C9 0.34 1.80 -0.67
C10 -0.37 -1.73 -0.26
Br11 -0.90 -4.47 -0.65
H12 -1.38 -1.72 0.16
N13 2.09 -3.01 -2.36
C14 1.03 -2.91 -1.93
H15 0.34 -1.99 0.53
H16 -0.59 -0.34 1.81
C17 -0.31 -2.76 -1.37
C18 -0.01 0.60 -0.05
C19 -0.31 0.57 1.31
O20 -0.04 -0.50 -0.86

Bonds of each atom but hydrogen, with their lengths:
C2: C4 1.39, H8 1.09, C9 1.38
C4: C2 1.39, C5 1.38, H7 1.09
C5: H1 1.08, C4 1.38, C19 1.40
C9: C2 1.38, H3 1.08, C18 1.40
C10: H12 1.09, H15 1.09, C17 1.52, O20 1.41
Br11: C17 1.95
N13: C14 1.15
C14: N13 1.15, C17 1.46
C17: H6 1.09, C10 1.52, Br11 1.95, C14 1.46
C18: C9 1.40, C19 1.39, O20 1.37
C19: C5 1.40, H16 1.08, C18 1.39
O20: C10 1.41, C18 1.37

Triple bond: N13#C14
Aromatic bonds: C2:C4, C2:C9, C4:C5, C5:C19, C9:C18, C18:C19

SMILES: N#C[C@@H](Br)COc1ccccc1

Atoms in the order of the SMILES: N13, C14, C17, Br11, C10, O20, C18, C9, C2, C4, C5, C19

---

atom x y z
H1 -0.91 -0.68 -1.85
C2 0.35 -1.63 -0.46
H3 -4.67 1.51 -0.77
H4 0.63 3.62 -0.33
H5 3.45 -2.68 -0.34
H6 1.20 3.65 1.36
C7 -1.30 0.17 0.08
C8 1.55 -1.72 -1.08
C9 1.69 -2.69 0.92
O10 0.42 -2.22 0.77
C11 2.42 -2.42 -0.19
H12 1.88 2.50 0.17
H13 -1.75 -1.75 -0.74
C14 -0.95 -1.02 -0.82
C15 -2.62 0.71 -0.24
O16 -0.67 1.98 1.91
H17 1.90 -3.19 1.84
C18 -0.08 2.02 0.87
O19 -0.29 1.16 -0.15
C20 -3.71 1.13 -0.53
C21 0.98 3.02 0.50
H22 1.78 -1.33 -2.06
H23 -1.27 -0.13 1.13

Bonds of each atom but hydrogen, with their lengths:
C2: C8 1.35, O10 1.37, C14 1.48
C7: C14 1.53, C15 1.46, O19 1.43, H23 1.09
C8: C2 1.35, C11 1.43, H22 1.08
C9: O10 1.36, C11 1.36, H17 1.07
O10: C2 1.37, C9 1.36
C11: H5 1.07, C8 1.43, C9 1.36
C14: H1 1.09, C2 1.48, C7 1.53, H13 1.09
C15: C7 1.46, C20 1.20
O16: C18 1.20
C18: O16 1.20, O19 1.35, C21 1.50
O19: C7 1.43, C18 1.35
C20: H3 1.06, C15 1.20
C21: H4 1.08, H6 1.09, H12 1.09, C18 1.50

Double bond: O16=C18
Triple bond: C15#C20
Aromatic bonds: C2:C8, C2:O10, C8:C11, C9:O10, C9:C11

SMILES: C#C[C@@H](Cc1ccco1)OC(C)=O

Atoms in the order of the SMILES: C20, C15, C7, C14, C2, C8, C11, C9, O10, O19, C18, C21, O16

---

atom x y z
C1 0.60 1.35 -0.59
C2 -0.87 2.87 0.67
C3 2.44 -4.80 -2.19
C4 -2.83 2.12 1.83
H5 -5.13 3.48 3.66
C6 2.21 -2.76 -0.43
C7 -1.98 3.15 1.47
O8 -3.94 2.26 2.60
C9 2.27 0.05 -1.81
H10 1.14 2.25 -0.89
C11 -4.22 3.57 3.07
H12 -3.41 3.95 3.69
N13 2.05 -5.10 -0.95
H14 -0.20 3.68 0.40
C15 1.09 0.16 -0.99
H16 -3.26 0.03 1.66
H17 2.66 0.99 -2.21
C18 2.60 -2.44 -1.73
H19 3.05 -3.34 -3.64
H20 -2.15 4.16 1.80
H21 2.14 -1.99 0.33
H22 2.53 -5.64 -2.87
C23 2.73 -3.51 -2.62
H24 3.73 -1.00 -2.88
H25 -1.30 -0.46 0.25
H26 0.59 -0.75 -0.70
C27 1.95 -4.08 -0.09
C28 -1.47 0.56 0.59
H29 1.64 -4.34 0.91
C30 -2.58 0.82 1.38
C31 2.91 -1.08 -2.17
H32 -4.40 4.25 2.23
C33 -0.59 1.58 0.22

Bonds of each atom but hydrogen, with their lengths:
C1: H10 1.09, C15 1.35, C33 1.46
C2: C7 1.40, H14 1.09, C33 1.39
C3: N13 1.33, H22 1.08, C23 1.39
C4: C7 1.38, O8 1.36, C30 1.40
C6: C18 1.39, H21 1.08, C27 1.39
C7: C2 1.40, C4 1.38, H20 1.08
O8: C4 1.36, C11 1.42
C9: C15 1.44, H17 1.09, C31 1.35
C11: H5 1.09, O8 1.42, H12 1.09, H32 1.10
N13: C3 1.33, C27 1.34
C15: C1 1.35, C9 1.44, H26 1.08
C18: C6 1.39, C23 1.40, C31 1.46
C23: C3 1.39, C18 1.40, H19 1.08
C27: C6 1.39, N13 1.34, H29 1.08
C28: H25 1.09, C30 1.39, C33 1.40
C30: C4 1.40, H16 1.08, C28 1.39
C31: C9 1.35, C18 1.46, H24 1.09
C33: C1 1.46, C2 1.39, C28 1.40

Double bonds: C1=C15, C9=C31
Aromatic bonds: C2:C7, C2:C33, C3:N13, C3:C23, C4:C7, C4:C30, C6:C18, C6:C27, N13:C27, C18:C23, C28:C30, C28:C33

SMILES: COc1ccc(/C=C/C=C\c2ccncc2)cc1

Atoms in the order of the SMILES: C11, O8, C4, C7, C2, C33, C1, C15, C9, C31, C18, C23, C3, N13, C27, C6, C28, C30